Computed bonds broken and formed (gas phase, 298.15 K, bond dissociation enthalpies in kcal/mol, ±0.5 kcal/mol)

CC(C)CCC(F)(F)F + [H][H] (hydrogen) -> CC(F)(F)F + CC(C)C (isobutane); broken C-C in CC(C)CCC(F)(F)F 93.0, H-H in [H][H] (hydrogen) 104.1; formed C-H in CC(F)(F)F 106.1, C-H in CC(C)C (isobutane) 101.8; ΔH 197.1 - 207.9 = -10.8 kcal/mol